Isomers, calculated (gas phase, 298.15 K)

**C8H10ClFSi (±0.5 kcal/mol)**

isomer: ΔH relative to the lowest isomer listed (kcal/mol)
Fc1ccc([SiH2]CCCl)cc1: 0.0
FCC[SiH2]c1ccc(Cl)cc1: 1.4
FC[SiH2]Cc1ccc(Cl)cc1: 4.8
F[C@H](C[SiH3])c1ccc(Cl)cc1: 5.0

**C11H21BN3O5P (±0.3 kcal/mol)**

CP(C)[C@H]1C[C@H](O[C@@H](B(O)O)c2ncno2)CC[C@]1(N)O: 0.0
CP(C)[C@H]1C[C@@H](O[C@H](B(O)O)c2ncno2)CC[C@@]1(N)O: 0.0
CP(C)[C@H]1C[C@@H](O[C@H](B(O)O)c2ncno2)CC[C@]1(N)O: 0.6
CP(C)[C@H]1C[C@H](O[C@H](B(O)O)c2ncno2)CC[C@]1(N)O: 1.0

**C8H16N2 (±0.2 kcal/mol)**

C1CN[C@H]2CCNC[C@@H]2C1: 0.0
C1CN[C@H]2CCNC[C@H]2C1: 8.4

**C18H30N4O2 (±0.3 kcal/mol)**

CC(C)[C@H]1COCC[C@]2(N)[C@@H]([C@@H](O)c3cccnn3)CCNC[C@H]12: 0.0
CC(C)[C@H]1COCC[C@]2(N)[C@H]([C@@H](O)c3cccnn3)CCNC[C@H]12: 3.5
CC(C)[C@H]1COCC[C@]2(N)[C@H]1CNCC[C@@H]2[C@@H](O)c1cccnn1: 3.5
CC(C)[C@H]1COCC[C@]2(N)[C@H]([C@H](O)c3cccnn3)CCNC[C@H]12: 4.6